# Electron affinities of radicals (calculated, isolated molecules, 298.15 K, ±0.02 eV)

radical: anion | electron affinity (eV)
CSCCCCCC[NH]: CSCCCCCC[NH-] | 0.881
CO[C]1CC(CO)CCC1=O: CO[C-]1CC(CO)CCC1=O | 1.490
COC1CC(CO)C[CH]C1=O: COC1CC(CO)C[CH-]C1=O | 1.876
CC(=O)NCNC(=O)[CH]S: CC(=O)NCNC(=O)[CH-]S | 1.942
[CH2]C(=O)NCNC(=O)CS: [CH2-]C(=O)NCNC(=O)CS | 2.161
COC1CC(C[O])CCC1=O: COC1CC(C[O-])CCC1=O | 2.227
[S]C1CCCSC1: [S-]C1CCCSC1 | 2.358
CC(=O)NCNC(=O)C[S]: CC(=O)NCNC(=O)C[S-] | 2.796
CC(=O)[N]CNC(=O)CS: CC(=O)[N-]CNC(=O)CS | 3.263
CP(C)N1C(=O)[CH]C(=O)NC1=O: CP(C)n1c(=O)[cH-]c(=O)[nH]c1=O | 3.474
CC(=O)NC[N]C(=O)CS: CC(=O)NC[N-]C(=O)CS | 3.580
COc1cc(Cc2ccccc2)c(C([O])=O)o1: COc1cc(Cc2ccccc2)c(C(=O)[O-])o1 | 3.747
CP(C)N1C(=O)CC(=O)[N]C1=O: CP(C)N1C(=O)CC(=O)[N-]C1=O | 4.250